Conformers (calculated, isolated molecules, atoms numbered as in the SMILES, hydrogens last, ±0.004 eV)

COC(=O)C(F)(F)[C@]12CCCC[C@@H]1CCC2:

conformer	shape	ΔE (eV)
1	C1-O2-C3-O4 1°; O2-C3-C5-F6 -138°; C3-C5-C8-C9 -49°; C5 on C8 axial; C16 on C8 equatorial; C14 on C13 equatorial	0.000
2	C1-O2-C3-O4 0°; O2-C3-C5-F6 50°; C3-C5-C8-C9 -41°; C5 on C8 axial; C16 on C8 equatorial; C14 on C13 equatorial	0.005
3	C1-O2-C3-O4 -2°; O2-C3-C5-F6 25°; C3-C5-C8-C9 -179°; C5 on C8 axial; C16 on C8 equatorial; C14 on C13 equatorial	0.048
4	C1-O2-C3-O4 1°; O2-C3-C5-F6 -147°; C3-C5-C8-C9 -178°; C5 on C8 axial; C16 on C8 equatorial; C14 on C13 equatorial	0.066
5	C1-O2-C3-O4 -2°; O2-C3-C5-F6 25°; C3-C5-C8-C9 58°; C5 on C8 axial; C16 on C8 equatorial; C14 on C13 equatorial	0.101

O=C(S)/C=C/[C@H](O)c1ccco1:

conformer	shape	ΔE (eV)
1	O1-C2-S3-H13 0°; O1-C2-C4-C5 2°; C4-C5-C6-O7 5°; C5-C6-O7-H17 -172°; C5-C6-C8-C9 13°	0.000
2	O1-C2-S3-H13 0°; O1-C2-C4-C5 2°; C4-C5-C6-O7 0°; C5-C6-O7-H17 -80°; C5-C6-C8-C9 -115°	0.030
3	O1-C2-S3-H13 1°; O1-C2-C4-C5 -177°; C4-C5-C6-O7 -1°; C5-C6-O7-H17 -77°; C5-C6-C8-C9 -117°	0.046
4	O1-C2-S3-H13 0°; O1-C2-C4-C5 -2°; C4-C5-C6-O7 132°; C5-C6-O7-H17 -70°; C5-C6-C8-C9 -110°	0.048

O=C(S)/C=C\[C@H](O)c1ccco1:

conformer	shape	ΔE (eV)
1	O1-C2-S3-H13 0°; O1-C2-C4-C5 14°; C4-C5-C6-O7 -69°; C5-C6-O7-H17 73°; C5-C6-C8-C9 128°; hydrogen bond O7-H···O1 1.97 Å	0.000
2	O1-C2-S3-H13 0°; O1-C2-C4-C5 -10°; C4-C5-C6-O7 -146°; C5-C6-O7-H17 -85°; C5-C6-C8-C9 -108°	0.036
3	O1-C2-S3-H13 0°; O1-C2-C4-C5 -8°; C4-C5-C6-O7 47°; C5-C6-O7-H17 -58°; C5-C6-C8-C9 124°; hydrogen bond O7-H···O1 1.80 Å	0.046
4	O1-C2-S3-H13 0°; O1-C2-C4-C5 0°; C4-C5-C6-O7 37°; C5-C6-O7-H17 -56°; C5-C6-C8-C9 -122°; hydrogen bond O7-H···O1 1.78 Å	0.052
5	O1-C2-S3-H13 -178°; O1-C2-C4-C5 20°; C4-C5-C6-O7 -73°; C5-C6-O7-H17 73°; C5-C6-C8-C9 127°; hydrogen bond O7-H···O1 1.99 Å	0.055

C#C[C@H](Br)CCC=O:

conformer	shape	ΔE (eV)
1	C2-C3-C5-C6 -178°; C3-C5-C6-C7 66°; C5-C6-C7-O8 2°	0.000
2	C2-C3-C5-C6 -59°; C3-C5-C6-C7 -68°; C5-C6-C7-O8 -1°	0.005
3	C2-C3-C5-C6 57°; C3-C5-C6-C7 -179°; C5-C6-C7-O8 0°	0.013
4	C2-C3-C5-C6 -175°; C3-C5-C6-C7 177°; C5-C6-C7-O8 1°	0.041
5	C2-C3-C5-C6 -62°; C3-C5-C6-C7 -179°; C5-C6-C7-O8 0°	0.045

15
C#C[C@H](Br)CCC=O conformer 1, 0.000 eV
C -1.087 1.607 2.768
C -0.475 1.245 1.796
C 0.224 0.772 0.617
Br 0.825 2.334 -0.423
C -0.654 -0.132 -0.242
C 0.043 -0.691 -1.469
C 1.159 -1.648 -1.159
O 1.474 -1.988 -0.044
H -1.614 1.935 3.630
H 1.144 0.268 0.895
H -0.973 -0.953 0.403
H -1.543 0.424 -0.537
H -0.670 -1.230 -2.100
H 0.449 0.105 -2.098
H 1.698 -2.048 -2.036

15
C#C[C@H](Br)CCC=O conformer 2, 0.005 eV
C 1.540 0.965 -2.132
C 1.424 0.452 -1.047
C 1.229 -0.168 0.251
Br 2.783 -1.293 0.662
C -0.031 -1.024 0.324
C -1.290 -0.224 0.026
C -1.629 0.800 1.072
O -0.986 0.982 2.078
H 1.668 1.417 -3.084
H 1.227 0.582 1.036
H -0.089 -1.451 1.323
H 0.062 -1.841 -0.390
H -1.218 0.291 -0.936
H -2.154 -0.889 -0.060
H -2.535 1.400 0.875

15
C#C[C@H](Br)CCC=O conformer 3, 0.013 eV
C 2.848 0.714 -0.078
C 1.990 -0.100 -0.308
C 0.936 -1.071 -0.541
Br 0.549 -1.151 -2.470
C -0.339 -0.784 0.242
C -0.921 0.589 -0.023
C -2.160 0.861 0.778
O -2.653 0.079 1.555
H 3.615 1.423 0.113
H 1.297 -2.071 -0.318
H -0.098 -0.880 1.302
H -1.073 -1.554 0.011
H -0.198 1.378 0.204
H -1.174 0.717 -1.080
H -2.620 1.852 0.616

15
C#C[C@H](Br)CCC=O conformer 4, 0.041 eV
C 0.554 -3.110 -1.432
C 0.768 -2.048 -0.904
C 0.986 -0.754 -0.287
Br 2.013 -1.014 1.373
C -0.314 -0.017 0.000
C -0.095 1.386 0.528
C -1.378 2.134 0.754
O -2.475 1.675 0.555
H 0.374 -4.049 -1.893
H 1.649 -0.153 -0.905
H -0.877 0.024 -0.934
H -0.912 -0.600 0.699
H 0.452 1.376 1.475
H 0.517 1.982 -0.157
H -1.263 3.167 1.128

O=C(O)COC(=O)NCCc1ccccc1:

conformer	shape	ΔE (eV)
1	O1-C2-O3-H17 2°; O1-C2-C4-O5 -169°; C2-C4-O5-C6 70°; C4-O5-C6-O7 2°; O5-C6-N8-C9 167°	0.000
2	O1-C2-O3-H17 1°; O1-C2-C4-O5 -3°; C2-C4-O5-C6 -75°; C4-O5-C6-O7 -7°; O5-C6-N8-C9 170°	0.011
3	O1-C2-O3-H17 1°; O1-C2-C4-O5 -2°; C2-C4-O5-C6 -74°; C4-O5-C6-O7 -9°; O5-C6-N8-C9 -170°	0.018
4	O1-C2-O3-H17 -175°; O1-C2-C4-O5 -124°; C2-C4-O5-C6 -82°; C4-O5-C6-O7 11°; O5-C6-N8-C9 177°; hydrogen bond O3-H···O7 1.75 Å	0.034
5	O1-C2-O3-H17 0°; O1-C2-C4-O5 -3°; C2-C4-O5-C6 -75°; C4-O5-C6-O7 -8°; O5-C6-N8-C9 178°	0.038

CP(C)/C(O)=C/C(=O)CCCl:

conformer	shape	ΔE (eV)
1	C1-P2-C4-O5 48°; P2-C4-O5-H18 180°; C4-C6-C7-O8 -1°; C6-C7-C9-C10 -180°; C7-C9-C10-Cl11 179°; hydrogen bond O5-H···O8 1.68 Å	0.000
2	C1-P2-C4-O5 55°; P2-C4-O5-H18 -179°; C4-C6-C7-O8 0°; C6-C7-C9-C10 147°; C7-C9-C10-Cl11 -71°; hydrogen bond O5-H···O8 1.66 Å	0.011
3	C1-P2-C4-O5 -50°; P2-C4-O5-H18 180°; C4-C6-C7-O8 -1°; C6-C7-C9-C10 -108°; C7-C9-C10-Cl11 -179°; hydrogen bond O5-H···O8 1.65 Å	0.049